Calculated effects of one substituent (isolated molecules, 298.15 K, machine-learned potential, ±0.6 kcal/mol)

**Bond dissociation enthalpy**

{"substituent": "4-fluorophenyl", "molecule": "NC(C(=O)NCC(F)(F)F)c1ccc(F)cc1", "product": "N[C](C(=O)NCC(F)(F)F)c1ccc(F)cc1 + [H]", "bond_dissociation_enthalpy_kcal_per_mol": 77.4}
{"substituent": "mercapto", "molecule": "NC(S)C(=O)NCC(F)(F)F", "product": "N[C](S)C(=O)NCC(F)(F)F + [H]", "bond_dissociation_enthalpy_kcal_per_mol": 79.4}
{"substituent": "benzyl", "molecule": "NC(Cc1ccccc1)C(=O)NCC(F)(F)F", "product": "N[C](Cc1ccccc1)C(=O)NCC(F)(F)F + [H]", "bond_dissociation_enthalpy_kcal_per_mol": 83.7}
{"substituent": "carboxymethyl", "molecule": "NC(CC(=O)O)C(=O)NCC(F)(F)F", "product": "N[C](CC(=O)O)C(=O)NCC(F)(F)F + [H]", "bond_dissociation_enthalpy_kcal_per_mol": 84.3}
{"substituent": "hydroxy", "molecule": "NC(O)C(=O)NCC(F)(F)F", "product": "N[C](O)C(=O)NCC(F)(F)F + [H]", "bond_dissociation_enthalpy_kcal_per_mol": 84.5}
{"substituent": "ethyl", "molecule": "CCC(N)C(=O)NCC(F)(F)F", "product": "CC[C](N)C(=O)NCC(F)(F)F + [H]", "bond_dissociation_enthalpy_kcal_per_mol": 85.4}
{"substituent": "tert-butyl", "molecule": "CC(C)(C)C(N)C(=O)NCC(F)(F)F", "product": "CC(C)(C)[C](N)C(=O)NCC(F)(F)F + [H]", "bond_dissociation_enthalpy_kcal_per_mol": 86.4}
{"substituent": "trifluoromethyl", "molecule": "NC(C(=O)NCC(F)(F)F)C(F)(F)F", "product": "N[C](C(=O)NCC(F)(F)F)C(F)(F)F + [H]", "bond_dissociation_enthalpy_kcal_per_mol": 88.6}

**Deprotonation enthalpy**

{"substituent": "bromo", "molecule": "O=C(CBr)CC(O)S", "product": "O=C([CH-]C(O)S)CBr", "deprotonation_enthalpy_kcal_per_mol": 338.7}
{"substituent": "4-pyridyl", "molecule": "O=C(Cc1ccncc1)CC(O)S", "product": "O=C([CH-]C(O)S)Cc1ccncc1", "deprotonation_enthalpy_kcal_per_mol": 339.0}
{"substituent": "hydroxy", "molecule": "O=C(CO)CC(O)S", "product": "O=C([CH-]C(O)S)CO", "deprotonation_enthalpy_kcal_per_mol": 344.8}
{"substituent": "methoxymethyl", "molecule": "COCCC(=O)CC(O)S", "product": "COCCC(=O)[CH-]C(O)S", "deprotonation_enthalpy_kcal_per_mol": 345.3}
{"substituent": "methoxy", "molecule": "COCC(=O)CC(O)S", "product": "COCC(=O)[CH-]C(O)S", "deprotonation_enthalpy_kcal_per_mol": 346.1}
{"substituent": "H", "molecule": "CC(=O)CC(O)S", "product": "CC(=O)[CH-]C(O)S", "deprotonation_enthalpy_kcal_per_mol": 347.8}

{"substituent": "carbamoyl", "molecule": "CCC(O)C(=O)OCC(N)=O", "product": "CC[C-](O)C(=O)OCC(N)=O", "deprotonation_enthalpy_kcal_per_mol": 354.7}
{"substituent": "bromo", "molecule": "CCC(O)C(=O)OCBr", "product": "CC[C-](O)C(=O)OCBr", "deprotonation_enthalpy_kcal_per_mol": 356.1}
{"substituent": "cyano", "molecule": "CCC(O)C(=O)OCC#N", "product": "CC[C-](O)C(=O)OCC#N", "deprotonation_enthalpy_kcal_per_mol": 356.9}
{"substituent": "chloro", "molecule": "CCC(O)C(=O)OCCl", "product": "CC[C-](O)C(=O)OCCl", "deprotonation_enthalpy_kcal_per_mol": 358.6}
{"substituent": "acetoxy", "molecule": "CCC(O)C(=O)OCOC(C)=O", "product": "CC[C-](O)C(=O)OCOC(C)=O", "deprotonation_enthalpy_kcal_per_mol": 361.8}
{"substituent": "ethynyl", "molecule": "C#CCOC(=O)C(O)CC", "product": "C#CCOC(=O)[C-](O)CC", "deprotonation_enthalpy_kcal_per_mol": 365.9}
{"substituent": "aminomethyl", "molecule": "CCC(O)C(=O)OCCN", "product": "CC[C-](O)C(=O)OCCN", "deprotonation_enthalpy_kcal_per_mol": 366.6}
{"substituent": "vinyl", "molecule": "C=CCOC(=O)C(O)CC", "product": "C=CCOC(=O)[C-](O)CC", "deprotonation_enthalpy_kcal_per_mol": 368.5}